Computed bond lengths and angles (gas phase, atoms numbered as in the SMILES, hydrogens last)

N#CCCOC(=O)/C=C/[N+](=O)[O-]:

{"bond": "N1#C2", "length_angstrom": 1.156}
{"bond": "C2-C3", "length_angstrom": 1.462}
{"bond": "C3-C4", "length_angstrom": 1.521}
{"bond": "C4-O5", "length_angstrom": 1.433}
{"bond": "O5-C6", "length_angstrom": 1.341}
{"bond": "C6=O7", "length_angstrom": 1.205}
{"bond": "C6-C8", "length_angstrom": 1.482}
{"bond": "C8=C9", "length_angstrom": 1.327}
{"bond": "C9-N10", "length_angstrom": 1.457}
{"bond": "N10=O11", "length_angstrom": 1.221}
{"bond": "N10-O12", "length_angstrom": 1.224}

{"angle": "N1-C2-C3", "value_degrees": 179.1}
{"angle": "C2-C3-C4", "value_degrees": 111.9}
{"angle": "C3-C4-O5", "value_degrees": 111.4}
{"angle": "C4-O5-C6", "value_degrees": 115.3}
{"angle": "O5-C6-O7", "value_degrees": 124.5}
{"angle": "O5-C6-C8", "value_degrees": 110.3}
{"angle": "O7-C6-C8", "value_degrees": 125.2}
{"angle": "C6-C8-C9", "value_degrees": 118.8}
{"angle": "C8-C9-N10", "value_degrees": 120.5}
{"angle": "C9-N10-O11", "value_degrees": 118.8}
{"angle": "C9-N10-O12", "value_degrees": 115.5}
{"angle": "O11-N10-O12", "value_degrees": 125.7}

N#CCCOC(=O)/C=C\[N+](=O)[O-]:

{"bond": "N1#C2", "length_angstrom": 1.156}
{"bond": "C2-C3", "length_angstrom": 1.461}
{"bond": "C3-C4", "length_angstrom": 1.524}
{"bond": "C4-O5", "length_angstrom": 1.436}
{"bond": "O5-C6", "length_angstrom": 1.336}
{"bond": "C6=O7", "length_angstrom": 1.200}
{"bond": "C6-C8", "length_angstrom": 1.494}
{"bond": "C8=C9", "length_angstrom": 1.326}
{"bond": "C9-N10", "length_angstrom": 1.455}
{"bond": "N10=O11", "length_angstrom": 1.221}
{"bond": "N10-O12", "length_angstrom": 1.224}

{"angle": "N1-C2-C3", "value_degrees": 177.8}
{"angle": "C2-C3-C4", "value_degrees": 109.8}
{"angle": "C3-C4-O5", "value_degrees": 109.8}
{"angle": "C4-O5-C6", "value_degrees": 115.1}
{"angle": "O5-C6-O7", "value_degrees": 125.6}
{"angle": "O5-C6-C8", "value_degrees": 111.4}
{"angle": "O7-C6-C8", "value_degrees": 122.9}
{"angle": "C6-C8-C9", "value_degrees": 126.1}
{"angle": "C8-C9-N10", "value_degrees": 122.1}
{"angle": "C9-N10-O11", "value_degrees": 116.0}
{"angle": "C9-N10-O12", "value_degrees": 118.5}
{"angle": "O11-N10-O12", "value_degrees": 125.5}